**Reaction energies, calculated (gas phase, 298.15 K, ±0.8 kcal/mol)**

{"reaction": "CC(=O)ON1CC(S)CC1=O + C ⇌ CC + O=CON1CC(S)CC1=O", "reaction_enthalpy_kcal_per_mol": 11.3}
{"reaction": "CC(=O)ON1CC(S)CC1=O + ClCl ⇌ O=C(CCl)ON1CC(S)CC1=O + Cl", "reaction_enthalpy_kcal_per_mol": -21.5}
{"reaction": "CC(=O)ON1CC(c2ccccc2)CC1=O + O[N+](=O)[O-] ⇌ CC(=O)ON1CC(c2ccc([N+](=O)[O-])cc2)CC1=O + O", "reaction_enthalpy_kcal_per_mol": -30.7}
{"reaction": "CC(=O)ON1CC(c2ccccc2)CC1=O + ClCl ⇌ CC(=O)ON1CC(c2ccccc2Cl)CC1=O + Cl", "reaction_enthalpy_kcal_per_mol": -30.2}